Calculated positions (Å) and forces (eV/Å, ±0.009), one bond to hydrogen stretched or pressed. Atoms in the order of the SMILES, hydrogens last

molecule,bond,relaxed length (Å),length (Å),"force on H, away from its neighbour (eV/Å)",energy above the relaxed shape (eV)
N#CC/C=C\[C@H](O)OC(F)(F)F,C5–H16,1.08,1.29,-4.21,0.55
CC(=O)O[C@H]1CC[C@@H](Oc2ccccc2)C1=O,C1–H18,1.08,1.30,-4.02,0.53

N#CC/C=C\[C@H](O)OC(F)(F)F

Positions:
N1 -3.39 -1.14 -2.33
C2 -2.53 -1.15 -1.56
C3 -1.41 -1.17 -0.61
C4 -0.09 -1.24 -1.32
C5 0.95 -0.44 -1.10
C6 0.96 0.69 -0.12
O7 2.09 1.44 -0.36
O8 1.00 0.10 1.21
C9 0.50 0.87 2.19
F10 -0.83 1.04 2.08
F11 0.75 0.31 3.35
F12 1.03 2.11 2.20
H13 -1.53 -2.05 0.03
H14 -1.49 -0.30 0.03
H15 0.01 -2.03 -2.06
H16 2.06 -0.60 -1.74
H17 0.05 1.30 -0.17
H18 2.06 2.24 0.17

Forces:
N1 0.02 0.00 0.03
C2 -0.02 0.00 -0.04
C3 -0.01 0.01 0.03
C4 0.20 -0.03 -0.12
C5 3.20 -0.55 -1.93
C6 0.26 -0.01 -0.06
O7 -0.02 0.04 0.03
O8 0.01 -0.02 -0.04
C9 0.01 0.01 0.02
F10 -0.02 0.01 0.00
F11 0.00 0.00 0.00
F12 -0.01 -0.01 0.00
H13 0.01 0.00 -0.01
H14 0.00 0.01 0.01
H15 -0.01 -0.01 -0.01
H16 -3.60 0.55 2.12
H17 -0.02 -0.01 -0.03
H18 -0.01 0.00 0.00

CC(=O)O[C@H]1CC[C@@H](Oc2ccccc2)C1=O

Positions:
C1 -1.75 2.37 3.97
C2 -2.36 1.66 2.80
O3 -3.53 1.63 2.52
O4 -1.41 1.05 2.06
C5 -1.89 0.33 0.94
C6 -2.09 1.14 -0.33
C7 -1.94 0.08 -1.42
C8 -0.75 -0.75 -0.98
O9 0.41 0.00 -1.34
C10 1.61 -0.65 -1.44
C11 1.87 -1.91 -0.92
C12 3.13 -2.48 -1.11
C13 4.12 -1.80 -1.80
C14 3.85 -0.53 -2.30
C15 2.60 0.05 -2.13
C16 -0.87 -0.75 0.55
O17 -0.29 -1.46 1.33
H18 -0.86 3.22 3.56
H19 -2.53 2.87 4.53
H20 -1.25 1.64 4.60
H21 -2.82 -0.18 1.21
H22 -1.29 1.88 -0.42
H23 -3.05 1.65 -0.34
H24 -1.79 0.49 -2.42
H25 -2.83 -0.56 -1.45
H26 -0.70 -1.75 -1.40
H27 1.13 -2.44 -0.34
H28 3.33 -3.46 -0.70
H29 5.10 -2.25 -1.94
H30 4.62 0.02 -2.84
H31 2.37 1.03 -2.52

Forces:
C1 2.34 2.29 -1.12
C2 0.22 0.11 -0.14
O3 -0.02 0.02 0.06
O4 -0.04 -0.03 -0.01
C5 0.00 -0.01 0.04
C6 0.01 -0.02 0.00
C7 -0.01 -0.02 0.02
C8 0.00 0.01 -0.02
O9 0.03 -0.01 0.00
C10 -0.02 0.03 -0.01
C11 0.02 -0.01 0.00
C12 0.00 0.02 -0.01
C13 -0.02 0.01 0.00
C14 -0.01 -0.01 0.02
C15 0.02 -0.01 0.00
C16 -0.02 0.01 0.02
O17 0.00 0.01 -0.01
H18 -2.76 -2.64 1.27
H19 0.10 0.15 -0.04
H20 0.17 0.10 -0.04
H21 0.01 0.00 -0.01
H22 0.01 0.01 0.00
H23 -0.01 0.01 -0.01
H24 0.00 0.01 -0.01
H25 0.01 0.00 0.00
H26 0.00 0.00 0.00
H27 -0.01 0.00 0.01
H28 0.00 -0.02 0.01
H29 0.01 0.00 0.00
H30 0.00 0.00 -0.01
H31 0.00 -0.01 0.00